Enthalpies of homolysis, computed (isolated molecules, 298.15 K, ±1.9 kJ/mol)

isopropylbenzene, CC(C)c1ccccc1:

| bond | radicals formed | enthalpy of homolysis (kJ/mol) |
| --- | --- | --- |
| C-H | CC(C)c1cc[c]cc1 + hydrogen atom, [H] | 472 |
| C-H | CC(C)c1c[c]ccc1 + hydrogen atom, [H] | 470 |
| C-H | CC(C)c1[c]cccc1 + hydrogen atom, [H] | 468 |
| C-H | [CH2]C(C)c1ccccc1 + hydrogen atom, [H] | 425 |
| C-C | isopropyl radical, C[CH]C + phenyl radical, [c]1ccccc1 | 421 |
| C-H | C[C](C)c1ccccc1 + hydrogen atom, [H] | 363 |
| C-C | methyl radical, [CH3] + C[CH]c1ccccc1 | 320 |

O=C(O)C1OC1F:

| bond | radicals formed | enthalpy of homolysis (kJ/mol) |
| --- | --- | --- |
| C-F | O=C(O)C1[CH]O1 + fluorine atom, [F] | 509 |
| O-H | [O]C(=O)C1OC1F + hydrogen atom, [H] | 466 |
| C-O | O=[C]C1OC1F + hydroxyl radical, [OH] | 460 |
| C-H | O=C(O)C1O[C]1F + hydrogen atom, [H] | 450 |
| C-H | O=C(O)[C]1OC1F + hydrogen atom, [H] | 430 |
| C-C | O=[C]O + FC1[CH]O1 | 396 |

CN=C(O)COC:

| bond | radicals formed | enthalpy of homolysis (kJ/mol) |
| --- | --- | --- |
| C-O | CN=[C]COC + hydroxyl radical, [OH] | 444 |
| C-H | [CH2]OCC(O)=NC + hydrogen atom, [H] | 408 |
| O-H | CN=C([O])COC + hydrogen atom, [H] | 402 |
| C-C | CN=[C]O + [CH2]OC | 379 |
| C-H | [CH2]N=C(O)COC + hydrogen atom, [H] | 373 |
| C-H | CN=C(O)[CH]OC + hydrogen atom, [H] | 363 |
| C-O | CN=C(O)C[O] + methyl radical, [CH3] | 348 |
| C-N | methyl radical, [CH3] + COCC(=[N])O | 343 |
| C-O | [CH2]C(O)=NC + methoxy radical, C[O] | 324 |

C=C(Cl)C=CCOC:

| bond | radicals formed | enthalpy of homolysis (kJ/mol) |
| --- | --- | --- |
| C-C | C=[C]Cl + [CH]=CCOC | 483 |
| C-H | [CH]=C(Cl)C=CCOC + hydrogen atom, [H] | 472 |
| C-H | C=C(Cl)C=[C]COC + hydrogen atom, [H] | 466 |
| C-H | C=C(Cl)[C]=CCOC + hydrogen atom, [H] | 442 |
| C-C | [CH]=CC(=C)Cl + [CH2]OC | 416 |
| C-H | [CH2]OCC=CC(=C)Cl + hydrogen atom, [H] | 404 |
| C-Cl | C=[C]C=CCOC + chlorine atom, [Cl] | 363 |
| C-O | C=C(Cl)C=CC[O] + methyl radical, [CH3] | 351 |
| C-H | C=C(Cl)C=C[CH]OC + hydrogen atom, [H] | 318 |
| C-O | [CH2]C=CC(=C)Cl + methoxy radical, C[O] | 277 |